Conformers, computed (isolated molecules, atoms numbered as in the SMILES, hydrogens last, machine-learned potential, ±0.4 kJ/mol)

C#CC[C@@H]1C=CCC[C@H]1[SiH3]

conformer	shape	relative energy (kJ/mol)
1	C2-C3-C4-C5 65°	0.0
2	C2-C3-C4-C5 -63°	0.1
3	C2-C3-C4-C5 -172°	0.3
4	C2-C3-C4-C5 -57°	3.0
5	C2-C3-C4-C5 66°	7.5

C[Si](C)(C)[C@@H](N)C(=O)NCCc1ccccc1

conformer	shape	relative energy (kJ/mol)
1	C1-Si2-C5-N6 -76°; Si2-C5-N6-H28 -45°; Si2-C5-C7-O8 74°; C5-C7-N9-C10 -171°; C7-N9-C10-C11 66°; hydrogen bond N9-H···N6 2.14 Å	0.0
2	C1-Si2-C5-N6 -50°; Si2-C5-N6-H28 -40°; Si2-C5-C7-O8 81°; C5-C7-N9-C10 -180°; C7-N9-C10-C11 -67°	2.7
3	C1-Si2-C5-N6 164°; Si2-C5-N6-H28 -43°; Si2-C5-C7-O8 70°; C5-C7-N9-C10 175°; C7-N9-C10-C11 -77°	2.8
4	C1-Si2-C5-N6 48°; Si2-C5-N6-H28 -159°; Si2-C5-C7-O8 71°; C5-C7-N9-C10 179°; C7-N9-C10-C11 -81°	5.2
5	C1-Si2-C5-N6 58°; Si2-C5-N6-H28 83°; Si2-C5-C7-O8 -107°; C5-C7-N9-C10 -179°; C7-N9-C10-C11 70°	7.2

N[C@@H](COc1ccccc1)[C@@H]1CO1

conformer	shape	relative energy (kJ/mol)
1	H14-N1-C2-C3 -65°; N1-C2-C3-O4 -61°; C2-C3-O4-C5 177°; C3-O4-C5-C6 0°; N1-C2-C11-C12 25°	0.0
2	H14-N1-C2-C3 -60°; N1-C2-C3-O4 64°; C2-C3-O4-C5 -178°; C3-O4-C5-C6 180°; N1-C2-C11-C12 139°	2.0
3	H14-N1-C2-C3 177°; N1-C2-C3-O4 -64°; C2-C3-O4-C5 180°; C3-O4-C5-C6 0°; N1-C2-C11-C12 144°	2.1
4	H14-N1-C2-C3 -62°; N1-C2-C3-O4 -58°; C2-C3-O4-C5 -81°; C3-O4-C5-C6 -1°; N1-C2-C11-C12 24°	5.5